Calculated positions (bohr) and forces (hartree/bohr, ±0.00018), distorted molecules. Atoms in the order of the SMILES, hydrogens last

**C=C/C=C(\Oc1ccccc1)C(=O)SC**

Energy above the relaxed shape: 0.0163 hartree

27
positions, forces
C 2.206 6.854 -3.650 0.0000 0.0002 0.0003
C 0.980 5.085 -2.317 0.0005 0.0009 0.0000
C 0.246 2.684 -3.396 -0.0011 -0.0022 0.0005
C -0.967 0.867 -2.111 0.0002 0.0080 0.0079
O -1.777 1.217 0.334 0.0007 0.0004 0.0007
C -0.248 0.341 2.260 -0.0011 0.0005 -0.0003
C 2.193 -0.534 1.877 0.0005 -0.0005 0.0000
C 3.589 -1.354 3.954 -0.0004 0.0004 0.0001
C 2.569 -1.286 6.369 0.0002 -0.0002 -0.0001
C 0.116 -0.393 6.714 0.0000 -0.0001 -0.0003
C -1.303 0.419 4.666 0.0006 -0.0002 0.0001
C -1.688 -1.562 -3.324 -0.0513 0.0499 0.1635
O -1.060 -2.113 -5.256 0.0593 -0.0527 -0.1832
S -3.664 -3.462 -1.418 -0.0085 -0.0048 0.0119
C -3.972 -6.067 -3.574 0.0008 0.0013 -0.0004
H 2.743 8.633 -2.806 0.0000 -0.0002 -0.0002
H 2.690 6.551 -5.613 0.0001 0.0000 0.0000
H 0.506 5.416 -0.356 -0.0001 -0.0001 -0.0002
H 0.687 2.286 -5.354 0.0001 0.0004 0.0000
H 3.001 -0.580 0.003 -0.0001 0.0002 0.0001
H 5.490 -2.042 3.664 0.0002 -0.0001 0.0000
H 3.667 -1.922 7.967 0.0000 0.0000 0.0001
H -0.698 -0.335 8.585 -0.0001 0.0000 0.0002
H -3.212 1.104 4.888 -0.0003 0.0001 0.0000
H -4.789 -5.424 -5.343 -0.0003 -0.0004 -0.0003
H -2.137 -6.911 -3.931 0.0001 -0.0006 -0.0002
H -5.215 -7.426 -2.669 0.0001 -0.0001 -0.0002

**CC/C=C\OC(C)=O**

Energy above the relaxed shape: 0.0976 hartree

18
positions, forces
C 3.626 -1.373 3.927 -0.0764 -0.0479 0.0004
C 3.094 -1.046 1.195 0.0617 -0.1374 -0.0676
C 2.551 1.304 0.214 0.0021 0.0807 0.0082
C 0.413 2.147 -0.776 0.0316 0.0458 0.0035
O -1.524 0.642 -1.327 0.0927 -0.0808 0.0480
C -3.411 1.475 -2.424 -0.0864 -0.1927 0.0085
C -5.395 -0.564 -2.836 0.0122 -0.0451 0.0018
O -3.856 3.465 -2.756 -0.0464 0.2651 -0.0562
H 1.747 -0.904 4.860 0.0280 0.0003 -0.0002
H 4.000 -3.390 4.420 0.0021 0.0185 -0.0055
H 5.053 -0.213 4.404 0.0477 0.0396 0.0293
H 4.946 -1.939 -0.185 -0.0341 0.0294 0.0426
H 1.908 -2.609 0.423 -0.0106 0.0170 0.0140
H 3.949 2.803 0.746 -0.0150 -0.0104 -0.0111
H 0.261 4.182 -1.135 -0.0082 -0.0131 -0.0046
H -4.436 -2.116 -3.999 -0.0207 0.0177 0.0146
H -7.072 0.189 -3.757 0.0062 0.0002 -0.0024
H -6.026 -1.465 -0.981 0.0133 0.0132 -0.0234

**O=C(O)Cc1ccnc(-c2ccc(F)cc2)n1**

Energy above the relaxed shape: 0.0201 hartree

26
positions, forces
O 6.350 6.722 -0.703 0.0009 0.0011 -0.0003
C 4.960 5.022 -0.153 -0.0012 -0.0012 0.0003
O 2.553 5.407 0.499 0.0000 -0.0002 0.0002
C 5.886 2.289 -0.039 0.0002 -0.0003 0.0002
C 4.058 0.314 -0.933 -0.0016 0.0001 0.0005
C 4.735 -1.543 -2.654 0.0026 -0.0034 -0.0036
C 2.884 -3.282 -3.297 0.0082 -0.0535 -0.0454
N 0.558 -3.218 -2.343 0.0053 -0.0030 -0.0042
C 0.057 -1.357 -0.709 0.0009 0.0013 0.0005
C -2.517 -1.233 0.359 -0.0002 -0.0003 -0.0002
C -4.417 -2.791 -0.609 0.0003 -0.0004 -0.0002
C -6.848 -2.691 0.362 -0.0003 0.0001 0.0002
C -7.347 -1.023 2.313 0.0004 0.0000 -0.0001
F -9.691 -0.921 3.262 -0.0001 0.0000 0.0001
C -5.510 0.540 3.324 -0.0006 -0.0001 0.0001
C -3.087 0.425 2.331 0.0000 0.0002 0.0001
N 1.722 0.404 0.026 -0.0006 -0.0004 0.0001
H 1.735 3.761 0.728 0.0002 0.0003 -0.0002
H 7.648 2.194 -1.085 0.0000 0.0000 -0.0001
H 6.308 1.914 1.949 0.0001 0.0001 -0.0002
H 6.608 -1.625 -3.456 -0.0002 0.0001 0.0002
H 3.351 -5.086 -4.894 -0.0148 0.0592 0.0522
H -3.964 -4.076 -2.127 0.0000 0.0001 0.0001
H -8.343 -3.874 -0.365 0.0000 0.0000 0.0000
H -5.984 1.806 4.852 0.0001 -0.0001 -0.0001
H -1.625 1.617 3.106 0.0003 0.0002 0.0001